Computed geometry and vibrations (gas phase, Å, at the energy minimum)

CNC(=O)[C@H]1OC[C@H]1OC(F)(F)F, C6H8F3NO3

Harmonic vibrations (cm^-1): 29, 34, 46, 60, 87, 109, 156, 188, 205, 315, 329, 384, 438, 477, 489, 570, 594, 633, 644, 684, 774, 841, 858, 889, 953, 967, 1015, 1042, 1082, 1125, 1153, 1160, 1186, 1192, 1195, 1253, 1264, 1279, 1289, 1323, 1348, 1356, 1419, 1451, 1505, 1514, 1517, 1595, 1760, 3050, 3067, 3086, 3120, 3134, 3142, 3160, 3628
Zero-point energy: 401.7 kJ/mol
Entropy at 298.15 K (vibrations below 60 cm^-1 counted as 60): 479.5 J/(mol K)
Rotational constants (GHz): 1.228, 0.522, 0.449

21
CNC(=O)[C@H]1OC[C@H]1OC(F)(F)F
H -1.8041 0.2229 1.6550
C 0.4381 0.1886 2.7326
C -1.0590 -0.2112 0.9960
F 0.1222 -0.9853 3.3014
C -1.1776 -1.6952 0.6466
O -0.2446 2.0872 -1.0727
C 1.8013 0.8311 -2.5871
C -0.1993 0.8753 -1.1896
H -2.2294 0.4169 -0.7577
O -1.1569 -1.3972 -0.7701
F 1.7080 0.4417 2.9729
H 0.6251 -0.8190 -1.8774
C -1.2458 0.0197 -0.5078
H 2.7431 0.7033 -2.0552
H 1.8992 0.4245 -3.5908
N 0.7135 0.1828 -1.8899
H -0.3347 -2.3110 0.9499
O 0.2514 0.1727 1.4053
F -0.3038 1.1151 3.3427
H 1.5736 1.8910 -2.6466
H -2.1201 -2.1540 0.9425

CNC(=O)N(c1c(CN)nnn1C)P(C)C, C8H17N6OP

Harmonic vibrations (cm^-1): 34, 60, 65, 99, 103, 104, 125, 131, 138, 153, 169, 174, 198, 212, 216, 226, 252, 291, 310, 329, 339, 362, 401, 444, 488, 535, 630, 641, 692, 704, 721, 766, 774, 796, 805, 836, 876, 888, 913, 942, 970, 996, 1012, 1037, 1058, 1106, 1148, 1154, 1158, 1163, 1194, 1257, 1298, 1307, 1308, 1317, 1323, 1335, 1382, 1442, 1446, 1453, 1460, 1466, 1477, 1490, 1492, 1493, 1505, 1510, 1517, 1528, 1576, 1639, 1655, 1736, 3036, 3036, 3036, 3043, 3058, 3088, 3117, 3119, 3120, 3138, 3148, 3154, 3161, 3177, 3480, 3493, 3580
Zero-point energy: 713.8 kJ/mol
Entropy at 298.15 K (vibrations below 60 cm^-1 counted as 60): 579.1 J/(mol K)
Rotational constants (GHz): 0.572, 0.440, 0.337

33
CNC(=O)N(c1c(CN)nnn1C)P(C)C
H 0.1605 -1.4977 -1.3255
H 3.2087 -0.2063 2.5558
N 0.4083 -2.5980 1.9623
O 0.0394 1.6014 -1.7902
H -0.4614 -3.9387 -0.4473
C 0.3020 -0.6217 0.9661
C 0.4828 3.2766 0.6716
N 1.4395 -1.9069 2.3717
N 0.0057 0.5346 0.2336
H 2.7437 0.7167 1.1044
C -1.4967 -2.3940 0.3845
H -2.8505 1.5244 0.3955
H 0.4753 3.4378 -0.4021
C -2.1216 2.3257 0.2811
H -2.1211 -1.5773 0.0205
H 0.7722 -1.6531 -3.5244
H 1.5016 3.0964 1.0125
H -2.5291 3.2202 0.7544
H 0.1118 4.1628 1.1895
H 1.9776 1.0745 2.6699
P -0.5898 1.8829 1.1725
H -1.7786 -3.5266 -1.3102
N 0.4353 -0.6272 -1.7660
H -0.4508 -0.3722 -3.6705
C 2.3934 0.2896 2.0408
H 1.2553 0.0514 -3.5626
C 0.1481 0.5559 -1.1717
C 0.5005 -0.6481 -3.2147
C -0.3242 -1.8395 1.1081
H -1.9367 2.5189 -0.7728
H -2.0896 -2.9974 1.0748
N -1.0041 -3.1502 -0.7789
N 1.3923 -0.7152 1.7672

CNC(=O)N[C@@H]1CC[C@](SC)([C@](O)(CCO)c2nnsn2)CC1, C13H23N5O3S2

Harmonic vibrations (cm^-1): 17, 36, 40, 56, 66, 78, 91, 108, 112, 126, 132, 154, 165, 177, 184, 195, 203, 220, 243, 258, 277, 289, 300, 333, 356, 362, 381, 399, 423, 434, 448, 460, 484, 499, 508, 522, 553, 569, 588, 602, 623, 637, 654, 702, 739, 759, 781, 783, 818, 836, 863, 877, 900, 928, 945, 954, 967, 970, 982, 986, 1010, 1023, 1042, 1064, 1073, 1091, 1118, 1125, 1135, 1142, 1151, 1159, 1179, 1200, 1209, 1216, 1237, 1251, 1262, 1273, 1292, 1308, 1340, 1349, 1352, 1354, 1362, 1380, 1387, 1395, 1402, 1411, 1412, 1424, 1456, 1473, 1477, 1479, 1481, 1485, 1490, 1493, 1504, 1508, 1510, 1513, 1533, 1552, 1759, 3020, 3027, 3044, 3050, 3052, 3054, 3055, 3072, 3076, 3085, 3101, 3105, 3108, 3110, 3122, 3129, 3141, 3143, 3152, 3621, 3654, 3714, 3812
Zero-point energy: 995.5 kJ/mol
Entropy at 298.15 K (vibrations below 60 cm^-1 counted as 60): 685.5 J/(mol K)
Rotational constants (GHz): 0.384, 0.123, 0.117

46
CNC(=O)N[C@@H]1CC[C@](SC)([C@](O)(CCO)c2nnsn2)CC1
H 1.5306 -0.3939 -1.8990
N 1.4726 3.1671 -2.8442
C -1.6642 -0.9655 -0.2074
H 0.2464 1.9255 0.0821
H -1.5110 1.2091 1.7988
H -2.2586 0.4062 -2.9580
C -0.0229 0.8930 0.2897
H 1.8544 -0.9571 5.7241
H 2.3089 -3.0639 4.0317
C 0.6411 -0.8133 4.1645
C -0.6595 -0.7525 2.1043
S 0.2703 3.5134 -3.9282
H -2.7135 3.8442 -0.7394
H -1.4491 3.3422 0.3914
H 0.3663 -1.6857 -1.5951
H 0.1876 -1.8455 0.4621
O -0.2280 -0.2113 4.7732
C 2.7776 -2.0923 4.2005
H 0.0314 -0.0609 -4.8179
N 0.4773 -1.2405 2.8705
C 0.6036 -0.8461 -2.2479
S -2.5225 1.5209 -0.7778
H -1.1125 3.4325 -1.3572
H -0.0417 -2.0619 -3.9044
H -1.8093 -1.6331 -1.0548
H 3.5921 -2.2184 4.9074
O -1.5499 -0.2496 -3.0137
H 3.2188 -1.7480 3.2639
H -1.5297 -0.8699 2.7469
C -1.0694 0.3846 -0.7077
N 1.1946 2.0490 -2.2571
N 1.8549 -1.1136 4.7325
H 0.1226 1.2326 2.4274
C -0.8067 -1.6318 0.8639
H 1.7072 -1.9818 -3.6907
C -0.5325 0.7325 1.7159
O 0.9182 -0.3873 -4.6424
N -0.6303 2.2054 -3.6309
H 1.3010 -1.4887 2.3498
H 0.9001 0.3232 0.1543
C -0.5151 0.2025 -2.1660
C 0.7881 -1.3992 -3.6585
H -1.2399 -2.5925 1.1422
H -2.6551 -0.7852 0.2128
C -1.8565 3.1871 -0.6044
C 0.0127 1.5187 -2.7075

CNC(=O)c1c(C(C)(C)C(=O)CC(C)=O)cc(F)c(C#N)c1Br, C16H16BrFN2O3

Harmonic vibrations (cm^-1): 30, 37, 38, 62, 70, 82, 89, 103, 116, 118, 124, 137, 145, 152, 175, 207, 215, 216, 223, 237, 252, 263, 278, 294, 327, 332, 354, 368, 384, 395, 435, 447, 452, 497, 527, 536, 554, 581, 589, 611, 651, 668, 700, 735, 778, 793, 801, 824, 842, 874, 889, 906, 935, 970, 1002, 1012, 1032, 1052, 1073, 1080, 1160, 1170, 1179, 1194, 1196, 1208, 1238, 1246, 1277, 1281, 1296, 1326, 1333, 1397, 1403, 1416, 1430, 1455, 1458, 1477, 1484, 1485, 1492, 1493, 1500, 1513, 1516, 1524, 1571, 1601, 1642, 1729, 1758, 1774, 2288, 3040, 3043, 3049, 3049, 3050, 3115, 3118, 3119, 3120, 3126, 3126, 3163, 3167, 3172, 3237, 3596
Zero-point energy: 774.4 kJ/mol
Entropy at 298.15 K (vibrations below 60 cm^-1 counted as 60): 689.6 J/(mol K)
Rotational constants (GHz): 0.308, 0.172, 0.140

39
CNC(=O)c1c(C(C)(C)C(=O)CC(C)=O)cc(F)c(C#N)c1Br
O 2.3483 0.5747 0.1922
C -1.1315 0.8808 -0.2955
N 0.3144 -1.2229 1.8643
H 2.1728 -0.7673 2.7095
O -0.1776 0.7575 2.8318
C -5.0581 -0.6055 0.4126
H 0.1324 -1.1013 -1.4321
H 0.0885 1.2624 -2.7696
Br -3.0722 -1.2854 2.6836
H -0.2267 3.4006 0.2369
C -1.4049 0.1518 0.8809
C 1.3525 0.4060 -0.4695
H 0.1405 -1.8683 1.1107
H 1.5112 3.0698 0.1322
H -0.2654 2.8799 -2.1481
C 0.5407 2.6384 0.3711
H -2.0246 1.6449 -2.1176
C 0.2508 1.4732 -0.5792
C -2.1692 1.0950 -1.2020
H 1.0078 -1.5020 3.8169
H 3.9090 -1.1587 -0.7684
C 0.3665 2.0023 -2.0203
C -3.4327 0.6046 -0.9462
C -3.7329 -0.1165 0.2012
C -0.3640 -0.0694 1.9538
C 1.3842 -1.5143 2.7965
H 3.8967 -2.9467 -0.7850
H 1.3954 2.3119 -2.2021
F -4.4011 0.8265 -1.8324
O 1.4325 -2.8870 -0.2243
C 1.9811 -2.0152 -0.8667
H 3.5831 -2.0133 -2.2719
H 0.5445 2.3262 1.4100
H 1.7822 -2.4959 2.5602
N -6.1369 -0.9966 0.5650
H 1.5267 -0.5352 -2.3576
C -2.6906 -0.3311 1.1118
C 1.1837 -0.8253 -1.3615
C 3.4425 -2.0487 -1.1912

CNC(=O)c1c(Cl)cccc1CC(=O)c1cc(N)ncn1, C14H13ClN4O2

Harmonic vibrations (cm^-1): 14, 22, 34, 39, 58, 79, 86, 105, 136, 145, 159, 192, 203, 213, 232, 269, 283, 337, 357, 394, 397, 404, 409, 455, 478, 499, 508, 532, 540, 570, 575, 596, 672, 715, 732, 754, 775, 784, 789, 843, 848, 881, 900, 922, 929, 953, 991, 999, 1000, 1028, 1052, 1068, 1094, 1155, 1160, 1180, 1187, 1194, 1200, 1216, 1268, 1277, 1298, 1307, 1322, 1361, 1371, 1448, 1458, 1460, 1479, 1489, 1496, 1508, 1519, 1575, 1600, 1617, 1630, 1645, 1664, 1734, 1752, 3044, 3046, 3107, 3116, 3155, 3179, 3191, 3200, 3213, 3217, 3606, 3627, 3737
Zero-point energy: 676.2 kJ/mol
Entropy at 298.15 K (vibrations below 60 cm^-1 counted as 60): 611.2 J/(mol K)
Rotational constants (GHz): 0.603, 0.145, 0.131

34
CNC(=O)c1c(Cl)cccc1CC(=O)c1cc(N)ncn1
H -3.1635 0.4546 -1.4446
C -0.0789 -4.1049 0.7946
H -3.4273 2.1545 -1.8230
C 2.0598 3.1179 2.1461
O 0.9608 0.0129 -0.9873
N 1.0407 -4.8792 -2.4295
H -2.4075 1.1655 -2.8859
N 0.0014 -2.7876 0.9395
C -0.3147 2.4577 0.8413
H 0.7464 -5.8390 -2.4370
H 1.5612 5.1635 1.6769
C 0.4537 -2.1266 -0.1391
C 0.0944 3.7837 0.9572
O -2.6888 2.2092 0.7714
C -2.6968 1.3496 -1.8558
C 0.6844 -4.1477 -1.3419
N 0.2334 -4.8248 -0.2816
C 0.5537 -0.6269 -0.0401
H 1.1471 -4.4193 -3.3133
C 0.8142 -2.7504 -1.3121
C 1.6680 1.7904 2.0348
H 0.5060 -0.5879 2.0797
C 0.1005 0.0025 1.2588
C 1.2740 4.1254 1.6033
C 0.4860 1.4478 1.3827
H 2.9776 3.3720 2.6565
Cl -0.8746 5.0425 0.2712
N -1.5196 1.7239 -1.1022
H -0.5999 1.5640 -1.4760
H 2.2824 1.0084 2.4612
H 1.1770 -2.1761 -2.1515
H -0.9831 -0.1365 1.3181
H -0.4430 -4.6635 1.6465
C -1.6251 2.1246 0.1811